Calculated isomers (gas phase, 298.15 K, machine-learned potential, ±0.011 eV)

C10H19NS:

isomer,ΔH relative to the lowest isomer listed (eV)
C1CCN[C@@H]2SCCC[C@H]2CC1,0.000
C1CCN[C@@H]2SCCC[C@@H]2CC1,0.049

C10H14N7O2PS:

isomer,ΔH relative to the lowest isomer listed (eV)
CC[P@@](C)c1ccc(S(N)(=O)=O)c(/N=N/c2nnn[nH]2)c1,0.000
CC[P@@](C)c1ccc(S(N)(=O)=O)c(/N=N\c2nnn[nH]2)c1,0.168